# Tautomers, calculated (isolated molecules, 298.15 K, machine-learned potential, ±1.4 kJ/mol)

tautomer A: tautomer B | ΔH (A to B) (kJ/mol) | ΔG (A to B) (kJ/mol)
- O=C1CC(CCl)N1: OC1=CC(CCl)N1 | 130.6 | 131.6
- O=C1CC(CCl)N1: OC1=NC(CCl)C1 | 62.5 | 64.0
- O=C1CC(CF)N1: OC1=CC(CF)N1 | 130.1 | 131.8
- O=C1CC(CF)N1: OC1=NC(CF)C1 | 64.2 | 65.8
- O=C1CC(CO)N1: OCC1CC(O)=N1 | 60.3 | 61.0
- O=C1CC(CO)N1: OCC1C=C(O)N1 | 128.5 | 128.1